Proton affinities, calculated (gas phase, 298.15 K, from a machine-learned potential, ±1.8 kJ/mol)

CC(O)(C#N)CF:

{"ion_formed": "CC(O)(C#[NH+])CF", "atom": "N", "proton_affinity_kj_per_mol": 778}
{"ion_formed": "CC([OH2+])(C#N)CF", "atom": "O", "proton_affinity_kj_per_mol": 715}

CC(O)(C#N)CO:

{"ion_formed": "CC(O)(C#[NH+])CO", "atom": "N", "proton_affinity_kj_per_mol": 796}
{"ion_formed": "CC(O)(C#N)C[OH2+]", "atom": "O", "proton_affinity_kj_per_mol": 757}
{"ion_formed": "CC([OH2+])(C#N)CO", "atom": "O", "proton_affinity_kj_per_mol": 752}

CC(O)(C#N)C[N+](=O)[O-]:

{"ion_formed": "CC(O)(C#[NH+])C[N+](=O)[O-]", "atom": "N", "proton_affinity_kj_per_mol": 769}